## Computed conformers of CS(=O)(=O)C/C=C/c1cccc(Br)c1 (isolated molecules, atoms numbered as in the SMILES, hydrogens last, ±0.1 kcal/mol)

| conformer | shape | energy above the lowest (kcal/mol) |
| --- | --- | --- |
| 1 | C1-S2-C5-C6 -66°; S2-C5-C6-C7 117°; C6-C7-C8-C9 13° | 0.00 |
| 2 | C1-S2-C5-C6 66°; S2-C5-C6-C7 -117°; C6-C7-C8-C9 164° | 0.12 |
| 3 | C1-S2-C5-C6 -54°; S2-C5-C6-C7 -79°; C6-C7-C8-C9 -163° | 1.24 |
| 4 | C1-S2-C5-C6 55°; S2-C5-C6-C7 83°; C6-C7-C8-C9 -173° | 1.33 |
| 5 | C1-S2-C5-C6 -174°; S2-C5-C6-C7 -110°; C6-C7-C8-C9 -16° | 1.48 |